Reaction energies (computed, isolated molecules, 298.15 K, ±0.8 kcal/mol):

reaction	reaction enthalpy (kcal/mol)	Gibbs energy of reaction (kcal/mol)
C#CCCOCC(C)C + methane (C) -> C#CCCOCC + propane (CCC)	4.4	2.6
C#CCCOCC(C)C + chlorine (ClCl) -> C#CCCOC(Cl)C(C)C + hydrogen chloride (Cl)	-34.5	-33.6
C#CCCOCC(C)C + methane (C) -> C#CCCOCCC + ethane (CC)	4.5	3.5
C#CCCOCC(C)C + hydrogen ([H][H]) -> C=CCCOCC(C)C	-39.9	-30.9
CN(CC(O)C[Si](C)(C)C)c1cccnc1 + methane (C) -> CCN(C)c1cccnc1 + C[Si](C)(C)CCO	9.5	5.2
CN(CC(O)C[Si](C)(C)C)c1cccnc1 + nitric acid (O[N+](=O)[O-]) -> CN(CC(O)C[Si](C)(C)C)c1cnccc1[N+](=O)[O-] + water (O)	-23.6	-22.3
CN(CC(O)C[Si](C)(C)C)c1cccnc1 + chlorine (ClCl) -> CN(CC(O)C[Si](C)(C)CCl)c1cccnc1 + hydrogen chloride (Cl)	-24.4	-23.6
CN(CC(O)C[Si](C)(C)C)c1cccnc1 + chlorine (ClCl) -> CN(CC(O)C[Si](C)(C)C)c1cnccc1Cl + hydrogen chloride (Cl)	-27.5	-26.5